Distorted molecules: calculated positions (pm) and forces (nN, ±0.014); atoms in the order of the SMILES, hydrogens last

C=C/C=C(\C#N)C(N)=O:

Energy above the relaxed shape: 48 zJ

atom,x (pm),y (pm),z (pm),Fx (nN),Fy (nN),Fz (nN)
C1,-183.5,12.0,253.6,-1.025,-2.418,-1.175
C2,-84.9,37.3,170.3,4.201,3.970,0.532
C3,-59.3,-26.2,43.9,-0.741,0.636,0.482
C4,37.7,6.7,-43.4,-0.847,-2.144,-1.090
C5,134.6,104.3,-19.7,2.286,2.772,1.209
N6,216.9,185.7,-1.6,-1.280,-1.379,-0.479
C7,46.9,-74.3,-173.7,-0.998,1.680,3.543
N8,148.0,-38.2,-251.1,1.291,-1.492,-4.146
O9,-35.0,-160.3,-194.0,-0.370,-1.055,-1.162
H10,-248.4,-69.0,226.6,-0.943,-0.282,0.329
H11,-194.3,59.9,346.1,-0.298,0.966,1.522
H12,-13.9,119.5,202.9,-1.121,-1.628,-1.038
H13,-130.9,-100.7,15.5,-0.044,-0.785,-0.617
H14,154.7,-89.0,-341.9,0.217,1.397,2.098
H15,214.1,34.4,-228.1,-0.331,-0.239,-0.004

C#CC/C=C\O[C@H](C=C)COC:

Energy above the relaxed shape: 98 zJ

atom,x (pm),y (pm),z (pm),Fx (nN),Fy (nN),Fz (nN)
C1,244.4,415.5,185.2,0.009,0.003,-0.003
C2,158.9,368.8,114.4,0.022,0.017,0.007
C3,53.2,312.0,30.4,-0.011,0.042,-0.003
C4,-54.5,246.6,112.3,-0.012,-0.042,-0.026
C5,-97.5,122.4,91.3,-0.007,0.010,0.025
O6,-49.5,45.8,-10.6,0.013,-0.029,-0.057
C7,-78.0,-92.9,-0.1,-0.040,-0.127,0.079
C8,12.5,-163.4,96.6,-0.047,0.022,-0.039
C9,113.2,-105.1,161.0,0.045,-0.035,0.048
C10,-63.7,-147.6,-141.1,0.058,-0.599,-0.834
O11,-98.4,-283.9,-138.3,-0.488,-1.929,0.051
C12,-87.1,-355.8,-264.1,4.272,15.722,-2.160
H13,320.3,456.9,246.9,-0.018,-0.017,-0.007
H14,96.1,239.1,-38.2,-0.004,-0.001,0.001
H15,10.7,392.0,-30.7,0.012,-0.019,0.007
H16,-99.4,302.7,192.8,-0.008,0.011,0.012
H17,-174.1,76.6,152.7,-0.001,-0.010,0.001
H18,-182.3,-106.6,31.1,0.027,0.013,-0.008
H19,-8.4,-268.8,109.9,-0.004,-0.006,0.000
H20,135.4,-0.1,148.7,0.008,0.016,-0.004
H21,175.7,-162.0,228.4,-0.016,0.025,-0.019
H22,-129.5,-91.7,-208.4,-0.012,0.035,-0.028
H23,39.8,-134.1,-174.5,0.033,0.035,-0.023
H24,19.5,-336.0,-300.4,-1.859,-1.417,0.541
H25,-111.1,-447.9,-255.4,-2.624,-9.698,1.324
H26,-149.4,-295.6,-338.8,0.655,-2.018,1.117

CN(C)CC(=O)SCO:

Energy above the relaxed shape: 39 zJ

atom,x (pm),y (pm),z (pm),Fx (nN),Fy (nN),Fz (nN)
C1,-107.6,-248.2,55.7,-0.753,-0.484,2.253
N2,-34.0,-123.6,48.4,1.628,-2.054,1.531
C3,27.5,-91.3,182.7,-3.709,0.595,-2.714
C4,-114.7,-19.4,-2.0,0.249,2.388,1.711
C5,-28.6,91.0,-60.1,-1.387,1.816,0.087
O6,-68.7,206.6,-66.1,0.299,-0.773,0.090
S7,125.6,42.5,-122.8,0.755,-1.012,-0.026
C8,171.5,203.5,-191.5,0.804,-0.119,-0.998
O9,195.8,300.3,-97.5,-1.276,1.578,1.918
H10,-195.2,-243.4,127.1,1.005,0.157,-0.653
H11,-148.8,-277.9,-38.9,0.028,0.088,-0.998
H12,-43.3,-329.0,92.0,-0.042,0.349,-0.209
H13,79.4,1.3,174.9,1.044,0.943,-0.153
H14,-54.2,-76.3,253.8,-0.011,-0.205,0.468
H15,90.2,-170.0,213.4,1.220,-1.368,0.424
H16,-177.1,-51.2,-82.7,-0.699,-0.806,-0.884
H17,-180.8,26.0,76.1,0.391,-0.141,-0.767
H18,267.4,189.2,-244.3,-1.036,-0.283,0.021
H19,91.2,233.0,-258.5,0.070,-0.118,-0.429
H20,108.6,325.8,-59.5,1.417,-0.553,-0.673